## Conformers, calculated (isolated molecules, atoms numbered as in the SMILES, hydrogens last, ±0.1 kcal/mol)

### CO[C@](O)(CO)CP(C)C

conformer: shape | relative energy (kcal/mol)
1: C1-O2-C3-O4 -59°; O2-C3-O4-H14 -75°; O2-C3-C5-O6 63°; C3-C5-O6-H17 -61°; O2-C3-C7-P8 179°; hydrogen bond O4-H···O6 2.20 Å | 0.00
2: C1-O2-C3-O4 62°; O2-C3-O4-H14 66°; O2-C3-C5-O6 78°; C3-C5-O6-H17 47°; O2-C3-C7-P8 -59°; hydrogen bond O6-H···O4 2.16 Å | 1.11
3: C1-O2-C3-O4 -66°; O2-C3-O4-H14 -60°; O2-C3-C5-O6 -58°; C3-C5-O6-H17 53°; O2-C3-C7-P8 -178° | 1.87
4: C1-O2-C3-O4 53°; O2-C3-O4-H14 160°; O2-C3-C5-O6 -58°; C3-C5-O6-H17 44°; O2-C3-C7-P8 -176° | 3.43
5: C1-O2-C3-O4 168°; O2-C3-O4-H14 74°; O2-C3-C5-O6 170°; C3-C5-O6-H17 -51°; O2-C3-C7-P8 -62° | 3.61

### CO[C@](O)(CO)CS

1: C1-O2-C3-O4 53°; O2-C3-O4-H12 78°; O2-C3-C5-O6 -179°; C3-C5-O6-H15 -55°; O2-C3-C7-S8 -71° | 0.00
2: C1-O2-C3-O4 -62°; O2-C3-O4-H12 -76°; O2-C3-C5-O6 65°; C3-C5-O6-H15 -63°; O2-C3-C7-S8 51°; hydrogen bond O4-H···O6 2.20 Å | 1.88

18
CO[C@](O)(CO)CS conformer 1, 0.00 kcal/mol
C 1.555 -1.129 -1.051
O 1.055 -0.604 0.171
C -0.177 0.076 0.092
O -1.169 -0.695 -0.530
C -0.066 1.346 -0.744
O -1.294 2.039 -0.799
C -0.544 0.404 1.534
S -1.018 -1.061 2.482
H 2.326 -1.844 -0.780
H 2.000 -0.351 -1.671
H 0.770 -1.636 -1.608
H -1.477 -1.336 0.127
H 0.666 2.014 -0.293
H 0.276 1.077 -1.746
H -1.944 1.410 -1.123
H 0.289 0.909 2.015
H -1.411 1.061 1.540
H 0.164 -1.680 2.385

18
CO[C@](O)(CO)CS conformer 2, 1.88 kcal/mol
C -0.120 0.844 1.980
O 0.492 0.765 0.704
C 0.124 -0.349 -0.074
O 0.484 -1.551 0.555
C 0.926 -0.178 -1.354
O 2.309 -0.281 -1.063
C -1.377 -0.467 -0.315
S -2.194 1.024 -0.930
H 0.423 1.602 2.535
H -0.054 -0.108 2.506
H -1.164 1.150 1.896
H 1.438 -1.636 0.435
H 0.690 -0.987 -2.043
H 0.685 0.781 -1.813
H 2.515 0.450 -0.472
H -1.561 -1.301 -0.986
H -1.864 -0.706 0.629
H -1.754 0.948 -2.190

### CO[C@](O)(CO)N(C)C

1: C1-O2-C3-O4 56°; O2-C3-O4-H13 -158°; O2-C3-C5-O6 -180°; C3-C5-O6-H16 48°; O2-C3-N7-C8 54°; hydrogen bond O4-H···O6 2.21 Å; hydrogen bond O6-H···N7 2.26 Å | 0.00
2: C1-O2-C3-O4 70°; O2-C3-O4-H13 48°; O2-C3-C5-O6 -61°; C3-C5-O6-H16 -31°; O2-C3-N7-C8 -45°; hydrogen bond O6-H···N7 2.21 Å | 0.99
3: C1-O2-C3-O4 178°; O2-C3-O4-H13 11°; O2-C3-C5-O6 151°; C3-C5-O6-H16 -45°; O2-C3-N7-C8 -60°; hydrogen bond O6-H···O4 2.12 Å | 1.77
4: C1-O2-C3-O4 39°; O2-C3-O4-H13 79°; O2-C3-C5-O6 164°; C3-C5-O6-H16 -45°; O2-C3-N7-C8 172°; hydrogen bond O6-H···O4 2.18 Å | 2.64

### CO[C@](O)(CO)NC(C)=O

1: C1-O2-C3-O4 -60°; O2-C3-O4-H14 96°; O2-C3-C5-O6 -61°; C3-C5-O6-H17 62°; O2-C3-N7-C8 -101°; hydrogen bond O4-H···O10 1.75 Å | 0.00
2: C1-O2-C3-O4 43°; O2-C3-O4-H14 -139°; O2-C3-C5-O6 154°; C3-C5-O6-H17 70°; O2-C3-N7-C8 168°; hydrogen bond O4-H···O6 1.95 Å; hydrogen bond O6-H···O10 1.83 Å | 1.20
3: C1-O2-C3-O4 -57°; O2-C3-O4-H14 96°; O2-C3-C5-O6 -179°; C3-C5-O6-H17 -53°; O2-C3-N7-C8 -102°; hydrogen bond O4-H···O10 1.73 Å | 1.36
4: C1-O2-C3-O4 -52°; O2-C3-O4-H14 154°; O2-C3-C5-O6 -58°; C3-C5-O6-H17 63°; O2-C3-N7-C8 -161°; hydrogen bond O4-H···O10 1.76 Å | 1.46
5: C1-O2-C3-O4 -40°; O2-C3-O4-H14 -132°; O2-C3-C5-O6 152°; C3-C5-O6-H17 66°; O2-C3-N7-C8 168°; hydrogen bond O4-H···O6 1.94 Å; hydrogen bond O6-H···O10 1.82 Å | 2.89

### CO[C@](O)(CO)P(C)C

1: C1-O2-C3-O4 -64°; O2-C3-O4-H13 -73°; O2-C3-C5-O6 60°; C3-C5-O6-H16 -59°; O2-C3-P7-C8 -94°; hydrogen bond O4-H···O6 2.23 Å | 0.00
2: C1-O2-C3-O4 52°; O2-C3-O4-H13 75°; O2-C3-C5-O6 -52°; C3-C5-O6-H16 40°; O2-C3-P7-C8 155°; hydrogen bond O6-H···O2 2.27 Å | 1.24
3: C1-O2-C3-O4 -56°; O2-C3-O4-H13 92°; O2-C3-C5-O6 -57°; C3-C5-O6-H16 55°; O2-C3-P7-C8 149° | 1.41
4: C1-O2-C3-O4 160°; O2-C3-O4-H13 32°; O2-C3-C5-O6 52°; C3-C5-O6-H16 45°; O2-C3-P7-C8 -168° | 2.42

### CO[C@](O)(CO)[S@](C)=O

1: C1-O2-C3-O4 47°; O2-C3-O4-H13 -151°; O2-C3-C5-O6 167°; C3-C5-O6-H16 64°; O2-C3-S7-C8 -77°; hydrogen bond O4-H···O6 2.01 Å; hydrogen bond O6-H···O9 1.95 Å | 0.00
2: C1-O2-C3-O4 -54°; O2-C3-O4-H13 -141°; O2-C3-C5-O6 163°; C3-C5-O6-H16 69°; O2-C3-S7-C8 -97°; hydrogen bond O4-H···O6 2.01 Å; hydrogen bond O6-H···O9 1.91 Å | 1.49
3: C1-O2-C3-O4 72°; O2-C3-O4-H13 143°; O2-C3-C5-O6 -45°; C3-C5-O6-H16 -67°; O2-C3-S7-C8 -44°; hydrogen bond O4-H···O9 1.93 Å | 2.51
4: C1-O2-C3-O4 -38°; O2-C3-O4-H13 94°; O2-C3-C5-O6 -66°; C3-C5-O6-H16 -180°; O2-C3-S7-C8 22°; hydrogen bond O4-H···O9 1.88 Å | 3.15
5: C1-O2-C3-O4 -35°; O2-C3-O4-H13 93°; O2-C3-C5-O6 71°; C3-C5-O6-H16 53°; O2-C3-S7-C8 23°; hydrogen bond O4-H···O9 1.89 Å | 3.65

19
CO[C@](O)(CO)[S@](C)=O conformer 1, 0.00 kcal/mol
C 2.147 0.684 0.902
O 0.763 0.968 0.700
C 0.108 0.119 -0.175
O 0.381 -1.208 0.098
C 0.370 0.413 -1.658
O -0.087 -0.663 -2.448
S -1.693 0.521 0.094
C -1.887 -0.369 1.629
O -2.393 -0.271 -0.967
H 2.526 1.502 1.507
H 2.692 0.651 -0.041
H 2.275 -0.260 1.424
H 0.300 -1.668 -0.752
H 1.443 0.503 -1.819
H -0.105 1.358 -1.931
H -1.048 -0.693 -2.313
H -2.932 -0.277 1.911
H -1.247 0.098 2.375
H -1.612 -1.406 1.464

19
CO[C@](O)(CO)[S@](C)=O conformer 2, 1.49 kcal/mol
C 1.503 -0.995 -1.479
O 1.620 -0.264 -0.264
C 0.475 0.350 0.192
O -0.098 1.174 -0.758
C 0.854 1.156 1.436
O -0.158 2.093 1.723
S -0.763 -0.951 0.815
C -1.797 -1.097 -0.637
O -1.599 -0.214 1.820
H 2.517 -1.197 -1.806
H 0.983 -0.411 -2.236
H 0.990 -1.944 -1.314
H -0.415 1.946 -0.264
H 1.050 0.487 2.275
H 1.763 1.702 1.192
H -0.917 1.561 2.013
H -2.622 -1.744 -0.347
H -1.236 -1.543 -1.454
H -2.152 -0.108 -0.908

19
CO[C@](O)(CO)[S@](C)=O conformer 3, 2.51 kcal/mol
C -1.814 -0.656 -1.182
O -0.886 -0.661 -0.098
C 0.082 0.314 -0.169
O -0.425 1.577 0.094
C 0.873 0.344 -1.476
O 1.283 -0.930 -1.914
S 1.298 -0.054 1.200
C 0.105 -0.403 2.485
O 1.829 1.318 1.477
H -1.330 -0.974 -2.105
H -2.585 -1.370 -0.915
H -2.257 0.332 -1.302
H 0.277 2.046 0.589
H 0.231 0.760 -2.249
H 1.713 1.031 -1.339
H 1.928 -1.278 -1.293
H 0.673 -0.453 3.410
H -0.616 0.410 2.514
H -0.381 -1.351 2.272

19
CO[C@](O)(CO)[S@](C)=O conformer 4, 3.15 kcal/mol
C -1.930 0.617 0.664
O -0.551 0.385 0.952
C 0.019 -0.700 0.305
O -0.817 -1.784 0.184
C 1.272 -1.096 1.051
O 2.201 -0.032 0.925
S 0.488 -0.328 -1.504
C 0.608 1.452 -1.404
O -0.796 -0.673 -2.206
H -2.548 -0.169 1.092
H -2.169 1.568 1.131
H -2.115 0.674 -0.408
H -1.241 -1.705 -0.696
H 1.001 -1.278 2.092
H 1.652 -2.015 0.603
H 3.001 -0.270 1.394
H 0.831 1.802 -2.409
H -0.327 1.870 -1.047
H 1.421 1.682 -0.720